Computed conformers (gas phase, atoms numbered as in the SMILES, hydrogens last, from a machine-learned potential, ±0.4 kJ/mol)

c1[nH]nc2c1SCCC[C@@H]1CCNCC[C@@H]21:

conformer,shape,ΔE (kJ/mol)
1,differs in other angles,0.0
2,differs in other angles,6.2
3,differs in other angles,10.7
4,differs in other angles,11.7
5,differs in other angles,17.5

c1[nH]nc2c1SCCC[C@@H]1CCNCC[C@H]21:

conformer,shape,ΔE (kJ/mol)
1,differs in other angles,0.0
2,differs in other angles,0.1
3,differs in other angles,13.9
4,differs in other angles,16.4
5,differs in other angles,19.5

c1[nH]nnc1CO[C@@H]1CCCOC1:

conformer,shape,ΔE (kJ/mol)
1,N4-C5-C6-O7 -177°; C5-C6-O7-C8 -176°; C6-O7-C8-C9 -76°; O7 on C8 equatorial,0.0
2,N4-C5-C6-O7 131°; C5-C6-O7-C8 -71°; C6-O7-C8-C9 -84°; O7 on C8 equatorial,0.0
3,N4-C5-C6-O7 -131°; C5-C6-O7-C8 91°; C6-O7-C8-C9 -67°; O7 on C8 equatorial,2.6
4,N4-C5-C6-O7 -75°; C5-C6-O7-C8 -65°; C6-O7-C8-C9 -139°; O7 on C8 equatorial,5.3
5,N4-C5-C6-O7 75°; C5-C6-O7-C8 63°; C6-O7-C8-C9 -106°; O7 on C8 equatorial,6.3